## Vibrations, calculated (gas phase, harmonic)

### O/N=C\N1CCCCC1, C6H12N2O

Frequencies (harmonic, cm-1): 42, 75, 172, 273, 285, 366, 380, 416, 447, 467, 538, 591, 715, 818, 832, 859, 865, 904, 916, 928, 974, 1008, 1050, 1081, 1116, 1158, 1193, 1213, 1273, 1290, 1319, 1353, 1360, 1382, 1384, 1392, 1401, 1417, 1435, 1486, 1491, 1498, 1500, 1513, 1723, 3018, 3026, 3028, 3034, 3038, 3078, 3082, 3089, 3101, 3175, 3197, 3853
Zero-point energy: 5.060 eV
Entropy at 298.15 K (vibrations below 60 cm^-1 counted as 60): 381.3 J/(mol K)
Rotational constants (GHz): 2.877, 1.253, 1.036

### O/N=C/N1CCc2[nH]ccc2C1, C8H11N3O

Frequencies (harmonic, cm-1): 42, 112, 166, 185, 230, 278, 282, 304, 353, 368, 441, 462, 493, 546, 615, 631, 650, 698, 717, 739, 847, 849, 923, 929, 955, 970, 991, 1006, 1075, 1077, 1104, 1165, 1184, 1210, 1215, 1254, 1273, 1296, 1318, 1355, 1372, 1384, 1411, 1448, 1470, 1484, 1492, 1504, 1511, 1526, 1638, 1694, 3028, 3037, 3055, 3081, 3084, 3131, 3141, 3246, 3274, 3686, 3861
Zero-point energy: 5.199 eV
Entropy at 298.15 K (vibrations below 60 cm^-1 counted as 60): 415.8 J/(mol K)
Rotational constants (GHz): 1.884, 0.589, 0.571

### O/N=C\N1CN[C@H]2CCCC[C@@H]21, C8H15N3O

Frequencies (harmonic, cm-1): 71, 75, 146, 165, 196, 242, 244, 327, 354, 379, 397, 429, 480, 518, 549, 563, 644, 783, 818, 844, 856, 868, 895, 903, 913, 928, 960, 972, 1022, 1056, 1080, 1085, 1125, 1139, 1171, 1180, 1208, 1228, 1234, 1270, 1285, 1301, 1326, 1338, 1350, 1355, 1373, 1380, 1382, 1392, 1399, 1413, 1418, 1472, 1493, 1494, 1500, 1510, 1530, 1718, 2923, 3006, 3022, 3025, 3032, 3036, 3083, 3084, 3086, 3089, 3093, 3143, 3170, 3488, 3856
Zero-point energy: 6.502 eV
Entropy at 298.15 K (vibrations below 60 cm^-1 counted as 60): 425.9 J/(mol K)
Rotational constants (GHz): 2.050, 0.590, 0.483

### O/N=C\N1CNC[C@H](C(F)(F)F)C1, C6H10F3N3O

Frequencies (harmonic, cm-1): 43, 54, 89, 103, 137, 223, 251, 268, 294, 338, 385, 399, 406, 438, 468, 539, 564, 573, 588, 700, 768, 810, 858, 900, 909, 914, 927, 936, 998, 1044, 1117, 1140, 1159, 1170, 1205, 1220, 1243, 1259, 1294, 1336, 1342, 1361, 1365, 1386, 1404, 1409, 1424, 1444, 1496, 1506, 1510, 1517, 1718, 2978, 2992, 3046, 3070, 3112, 3120, 3170, 3203, 3524, 3848
Zero-point energy: 4.898 eV
Entropy at 298.15 K (vibrations below 60 cm^-1 counted as 60): 455.7 J/(mol K)
Rotational constants (GHz): 1.757, 0.409, 0.362

### O/N=C\N1CO[C@H]2NCC[C@]23CCS[C@H]13, C9H15N3O2S

Frequencies (harmonic, cm-1): 32, 60, 75, 94, 150, 197, 208, 226, 284, 291, 310, 384, 390, 401, 418, 466, 491, 553, 568, 623, 668, 705, 712, 774, 793, 819, 834, 856, 887, 899, 910, 935, 959, 962, 987, 996, 1016, 1045, 1068, 1086, 1090, 1129, 1168, 1171, 1190, 1199, 1224, 1252, 1271, 1279, 1286, 1297, 1321, 1333, 1345, 1354, 1370, 1378, 1407, 1411, 1418, 1443, 1461, 1487, 1498, 1508, 1511, 1537, 1720, 3034, 3036, 3039, 3042, 3065, 3066, 3088, 3102, 3115, 3126, 3141, 3173, 3182, 3560, 3848
Zero-point energy: 6.869 eV
Entropy at 298.15 K (vibrations below 60 cm^-1 counted as 60): 479.0 J/(mol K)
Rotational constants (GHz): 0.731, 0.545, 0.428

### O/N=C\N1CO[C@H]2NCC[C@]23CCS[C@@H]13, C9H15N3O2S

Frequencies (harmonic, cm-1): 40, 52, 83, 111, 157, 180, 214, 218, 262, 292, 329, 368, 371, 392, 423, 450, 476, 558, 564, 612, 658, 700, 716, 786, 800, 836, 843, 870, 878, 898, 918, 932, 942, 955, 983, 990, 1019, 1046, 1093, 1104, 1110, 1120, 1167, 1170, 1199, 1216, 1229, 1254, 1265, 1277, 1287, 1293, 1311, 1321, 1345, 1356, 1357, 1378, 1389, 1414, 1419, 1430, 1456, 1494, 1495, 1510, 1518, 1536, 1717, 2935, 2939, 3033, 3048, 3048, 3078, 3084, 3090, 3113, 3135, 3138, 3182, 3217, 3560, 3849
Zero-point energy: 6.856 eV
Entropy at 298.15 K (vibrations below 60 cm^-1 counted as 60): 479.1 J/(mol K)
Rotational constants (GHz): 0.779, 0.512, 0.354